Calculated reaction enthalpies from bond strengths (gas phase, 298.15 K, bond dissociation enthalpies in kcal/mol, ±0.5 kcal/mol):

CSN1CCC(C=O)C1 + chloromethane (CCl) -> acetaldehyde (CC=O) + CSN1CCC(Cl)C1: ΔH -2.9 kcal/mol
  broken: C-C in CSN1CCC(C=O)C1 81.3, C-Cl in chloromethane (CCl) 83.6
  formed: C-C in acetaldehyde (CC=O) 84.4, C-Cl in CSN1CCC(Cl)C1 83.4